# Calculated conformers (gas phase, atoms numbered as in the SMILES, hydrogens last, ±0.4 kJ/mol)

## CCc1nc(C)cc(S(C)(=O)=O)n1

conformer: shape, ΔE (kJ/mol)
1: C1-C2-C3-N4 -84°; C7-C8-S9-C10 136°, 0.00
2: C1-C2-C3-N4 95°; C7-C8-S9-C10 -137°, 0.00
3: C1-C2-C3-N4 -71°; C7-C8-S9-C10 -138°, 0.74

## COCc1cccc([N+](=O)[O-])c1

1: C1-O2-C3-C4 -71°; O2-C3-C4-C5 -46°; C7-C8-N9-O10 178°, 0.00
2: C1-O2-C3-C4 179°; O2-C3-C4-C5 0°; C7-C8-N9-O10 1°, 0.01
3: C1-O2-C3-C4 72°; O2-C3-C4-C5 -147°; C7-C8-N9-O10 -2°, 1.03
4: C1-O2-C3-C4 -179°; O2-C3-C4-C5 -179°; C7-C8-N9-O10 0°, 1.08